**Calculated bond lengths and angles (gas phase, atoms numbered as in the SMILES, hydrogens last)**

N#Cc1ccc(CSCC2CCC2)cc1

| bond | length (Å) |
| --- | --- |
| N1#C2 | 1.158 |
| C2-C3 | 1.434 |
| C3:C4 | 1.398 |
| C4:C5 | 1.384 |
| C5:C6 | 1.397 |
| C6-C7 | 1.500 |
| C7-S8 | 1.815 |
| S8-C9 | 1.808 |
| C9-C10 | 1.510 |
| C10-C11 | 1.543 |
| C11-C12 | 1.545 |
| C12-C13 | 1.545 |
| C6:C14 | 1.393 |
| C14:C15 | 1.390 |
| C15:C3 | 1.393 |
| C13-C10 | 1.548 |
| C4-H16 | 1.080 |
| C5-H17 | 1.082 |
| C7-H18 | 1.089 |
| C7-H19 | 1.090 |
| C9-H20 | 1.092 |
| C9-H21 | 1.092 |
| C10-H22 | 1.092 |
| C11-H23 | 1.091 |
| C11-H24 | 1.087 |
| C12-H25 | 1.089 |
| C12-H26 | 1.087 |
| C13-H27 | 1.088 |
| C13-H28 | 1.091 |
| C14-H29 | 1.082 |
| C15-H30 | 1.080 |

| angle | value (degrees) |
| --- | --- |
| N1-C2-C3 | 179.9 |
| C2-C3-C4 | 120.0 |
| C2-C3-C15 | 119.9 |
| C4-C3-C15 | 120.1 |
| C3-C4-C5 | 119.7 |
| C4-C5-C6 | 120.8 |
| C5-C6-C7 | 120.3 |
| C5-C6-C14 | 119.0 |
| C7-C6-C14 | 120.7 |
| C6-C7-S8 | 112.9 |
| C7-S8-C9 | 100.4 |
| S8-C9-C10 | 114.0 |
| C9-C10-C11 | 118.7 |
| C9-C10-C13 | 118.0 |

N#C[C@H]1CN1c1ccc(F)cc1

| bond | length (Å) |
| --- | --- |
| N1#C2 | 1.157 |
| C2-C3 | 1.445 |
| C3-C4 | 1.492 |
| C4-N5 | 1.448 |
| N5-C6 | 1.419 |
| C6:C7 | 1.393 |
| C7:C8 | 1.387 |
| C8:C9 | 1.384 |
| C9-F10 | 1.343 |
| C9:C11 | 1.381 |
| C11:C12 | 1.391 |
| N5-C3 | 1.465 |
| C12:C6 | 1.391 |
| C3-H13 | 1.080 |
| C4-H14 | 1.080 |
| C4-H15 | 1.083 |
| C7-H16 | 1.081 |
| C8-H17 | 1.079 |
| C11-H18 | 1.079 |
| C12-H19 | 1.081 |

| angle | value (degrees) |
| --- | --- |
| N1-C2-C3 | 178.6 |
| C2-C3-C4 | 118.0 |
| C2-C3-N5 | 119.7 |
| C4-C3-N5 | 58.6 |
| C3-C4-N5 | 59.8 |
| C4-N5-C6 | 118.6 |
| C4-N5-C3 | 61.6 |
| C6-N5-C3 | 119.3 |
| N5-C6-C7 | 119.6 |
| N5-C6-C12 | 120.4 |
| C7-C6-C12 | 119.9 |
| C6-C7-C8 | 120.2 |
| C7-C8-C9 | 118.8 |
| C8-C9-F10 | 118.9 |

C#CC(=C)CO/C=C/c1ccc(C#N)cc1

| bond | length (Å) |
| --- | --- |
| C1#C2 | 1.207 |
| C2-C3 | 1.431 |
| C3=C4 | 1.337 |
| C3-C5 | 1.502 |
| C5-O6 | 1.413 |
| O6-C7 | 1.349 |
| C7=C8 | 1.341 |
| C8-C9 | 1.464 |
| C9:C10 | 1.401 |
| C10:C11 | 1.384 |
| C11:C12 | 1.397 |
| C12-C13 | 1.433 |
| C13#N14 | 1.158 |
| C12:C15 | 1.395 |
| C15:C16 | 1.386 |
| C16:C9 | 1.399 |
| C1-H17 | 1.062 |
| C4-H18 | 1.079 |
| C4-H19 | 1.078 |
| C5-H20 | 1.094 |
| C5-H21 | 1.094 |
| C7-H22 | 1.081 |
| C8-H23 | 1.081 |
| C10-H24 | 1.081 |
| C11-H25 | 1.080 |
| C15-H26 | 1.080 |
| C16-H27 | 1.082 |

| angle | value (degrees) |
| --- | --- |
| C1-C2-C3 | 176.7 |
| C2-C3-C4 | 122.4 |
| C2-C3-C5 | 113.9 |
| C4-C3-C5 | 123.8 |
| C3-C5-O6 | 109.6 |
| C5-O6-C7 | 116.2 |
| O6-C7-C8 | 127.3 |
| C7-C8-C9 | 123.5 |
| C8-C9-C10 | 123.1 |
| C8-C9-C16 | 118.8 |
| C10-C9-C16 | 118.1 |
| C9-C10-C11 | 121.0 |
| C10-C11-C12 | 120.0 |
| C11-C12-C13 | 120.1 |

C#CC(=C)CO/C=C\c1ccc(C#N)cc1

| bond | length (Å) |
| --- | --- |
| C1#C2 | 1.207 |
| C2-C3 | 1.430 |
| C3=C4 | 1.337 |
| C3-C5 | 1.509 |
| C5-O6 | 1.416 |
| O6-C7 | 1.356 |
| C7=C8 | 1.340 |
| C8-C9 | 1.459 |
| C9:C10 | 1.403 |
| C10:C11 | 1.386 |
| C11:C12 | 1.396 |
| C12-C13 | 1.433 |
| C13#N14 | 1.159 |
| C12:C15 | 1.396 |
| C15:C16 | 1.384 |
| C16:C9 | 1.403 |
| C1-H17 | 1.062 |
| C4-H18 | 1.080 |
| C4-H19 | 1.079 |
| C5-H20 | 1.089 |
| C5-H21 | 1.093 |
| C7-H22 | 1.084 |
| C8-H23 | 1.081 |
| C10-H24 | 1.077 |
| C11-H25 | 1.080 |
| C15-H26 | 1.080 |
| C16-H27 | 1.082 |

| angle | value (degrees) |
| --- | --- |
| C1-C2-C3 | 176.4 |
| C2-C3-C4 | 122.5 |
| C2-C3-C5 | 114.3 |
| C4-C3-C5 | 123.2 |
| C3-C5-O6 | 112.9 |
| C5-O6-C7 | 114.5 |
| O6-C7-C8 | 123.9 |
| C7-C8-C9 | 129.1 |
| C8-C9-C10 | 124.0 |
| C8-C9-C16 | 117.8 |
| C10-C9-C16 | 118.2 |
| C9-C10-C11 | 120.6 |
| C10-C11-C12 | 120.3 |
| C11-C12-C13 | 120.2 |